## Calculated reaction thermochemistry (isolated molecules, 298.15 K, ±0.7 kcal/mol)

reaction	type	heat of reaction (kcal/mol)
CC(C)C(C)(C)CS + ClCl → CC(C)C(C)(CS)CCl + Cl	chlorination of a saturated carbon	-29.4
CC(C)C(C)(C)CS + C → CC + CC(C)C(C)CS	exchange of groups with methane	3.9
CC(C)C(C)(C)CS + ClCl → CC(CCl)C(C)(C)CS + Cl	chlorination of a saturated carbon	-28.3
CC(C)C(C)(C)CS + C → CC(C)C(C)(C)C + CS	exchange of groups with methane	3.8
CN(C)c1ncccc1C(=O)O + CO → COC(=O)c1cccnc1N(C)C + O	esterification with methanol	-2.7
CN(C)c1ncccc1C(=O)O → CN(C)c1ccccn1 + O=C=O	loss of carbon dioxide	-6.6
CN(C)c1ncccc1C(=O)O + O[N+](=O)[O-] → CN(C)c1nccc([N+](=O)[O-])c1C(=O)O + O	nitration of the aromatic ring with nitric acid	-19.4
CN(C)c1ncccc1C(=O)O + ClCl → CN(C)c1nc(Cl)ccc1C(=O)O + Cl	chlorination of the aromatic ring	-30.4
O=S(=O)(NCCO)c1cccc(Br)c1 → C=CNS(=O)(=O)c1cccc(Br)c1 + O	loss of water	7.7
O=S(=O)(NCCO)c1cccc(Br)c1 + O[N+](=O)[O-] → O=[N+]([O-])c1cc(Br)cc(S(=O)(=O)NCCO)c1 + O	nitration of the aromatic ring with nitric acid	-27.4
O=S(=O)(NCCO)c1cccc(Br)c1 + C → CCO + CNS(=O)(=O)c1cccc(Br)c1	exchange of groups with methane	5.7
O=S(=O)(NCCO)c1cccc(Br)c1 + ClCl → O=S(=O)(NCC(O)Cl)c1cccc(Br)c1 + Cl	chlorination of a saturated carbon	-33.3
Fc1cccc(C=CCS)c1 + Br → Fc1cccc(C(Br)CCS)c1	addition of hydrogen bromide to the C=C bond	-14.4
Fc1cccc(C=CCS)c1 + ClCl → Fc1cccc(C=CC(S)Cl)c1 + Cl	chlorination of a saturated carbon	-26.9
Fc1cccc(C=CCS)c1 + C → CC=Cc1cccc(F)c1 + CS	exchange of groups with methane	3.3
Fc1cccc(C=CCS)c1 + Cl → Fc1cccc(CC(Cl)CS)c1	addition of hydrogen chloride to the C=C bond	-13.3
OC(CC(F)F)C(O)C1CC1 → O=C(CC(F)F)C(O)C1CC1 + [H][H]	loss of hydrogen from the alcohol	17.4
OC(CC(F)F)C(O)C1CC1 + ClCl → OC(C1CC1)C(O)(Cl)CC(F)F + Cl	chlorination of a saturated carbon	-32.5
OC(CC(F)F)C(O)C1CC1 + ClCl → OC(CC(F)F)C(O)C1(Cl)CC1 + Cl	chlorination of a saturated carbon	-28.6
OC(CC(F)F)C(O)C1CC1 → OC(C=C1CC1)CC(F)F + O	loss of water	22.6
COC(N)C(=O)NCC(=O)O + CN → CNC(=O)CNC(=O)C(N)OC + O	condensation of the acid with methylamine	-7.0
COC(N)C(=O)NCC(=O)O + O → COC(N)C(=O)O + NCC(=O)O	hydrolysis of the C(=O)-N bond	8.4
COC(N)C(=O)NCC(=O)O + C → COC(C)N + O=CNCC(=O)O	exchange of groups with methane	6.9
COC(N)C(=O)NCC(=O)O + C → CC(=O)O + CNC(=O)C(N)OC	exchange of groups with methane	2.5
CC(=O)OCCC#N + ClCl → CC(=O)OC(Cl)CC#N + Cl	chlorination of a saturated carbon	-28.9
CC(=O)OCCC#N + ClCl → CC(=O)OCC(Cl)C#N + Cl	chlorination of a saturated carbon	-23.1
CC(=O)OCCC#N + O → CC(=O)OCCC(N)=O	addition of water to the C≡N bond	-18.1
CC(=O)OCCC#N + C → CC#N + CCOC(C)=O	exchange of groups with methane	0.4
CN1CC(c2ccccc2)CC1=O + ClCl → CN1CC(c2ccc(Cl)cc2)CC1=O + Cl	chlorination of the aromatic ring	-29.2
CN1CC(c2ccccc2)CC1=O + ClCl → CN1CC(c2ccccc2Cl)CC1=O + Cl	chlorination of the aromatic ring	-29.8
CN1CC(c2ccccc2)CC1=O + O[N+](=O)[O-] → CN1CC(c2ccc([N+](=O)[O-])cc2)CC1=O + O	nitration of the aromatic ring with nitric acid	-30.2
CN1CC(c2ccccc2)CC1=O + ClCl → CN1CC(Cl)(c2ccccc2)CC1=O + Cl	chlorination of a saturated carbon	-29.4
ON=Cn1cnnn1 + O[N+](=O)[O-] → O=[N+]([O-])c1nnnn1C=NO + O	nitration of the aromatic ring with nitric acid	-12.4
ON=Cn1cnnn1 + ClCl → ON=Cn1nnnc1Cl + Cl	chlorination of the aromatic ring	-19.7
ON=Cn1cnnn1 + [H][H] → ONCn1cnnn1	hydrogenation of the C=N bond	-17.9
O=Cc1cnccc1CO + CN → CN=Cc1cnccc1CO + O	imine formation with methylamine	-7.1
O=Cc1cnccc1CO + O[N+](=O)[O-] → O=Cc1cnc([N+](=O)[O-])cc1CO + O	nitration of the aromatic ring with nitric acid	-26.4
O=Cc1cnccc1CO + OO → O=C(O)c1cnccc1CO + O	oxidation of the C(=O)-H group with hydrogen peroxide	-86.5
O=Cc1cnccc1CO + C → C=O + Cc1cnccc1CO	exchange of groups with methane	12.9
COCC=COCC(F)F + O → COCCC(O)OCC(F)F	addition of water to the C=C bond	-17.9
COCC=COCC(F)F + C → CC(F)F + COC=CCOC	exchange of groups with methane	1.0
COCC=COCC(F)F + C → C=COCC(F)F + CCOC	exchange of groups with methane	2.8
COCC=COCC(F)F + Cl → COCCC(Cl)OCC(F)F	addition of hydrogen chloride to the C=C bond	-16.3